Calculated forces (±0.9 kJ/mol/Å), one bond to hydrogen stretched or pressed. Atoms in the order of the SMILES, hydrogens last

molecule        bond   relaxed length (Å)  length (Å)  force on H, away from its neighbour (kJ/mol/Å)  energy above the relaxed shape (kJ/mol)
CC(=O)OC/N=C\N  C1–H9  1.083               0.996       375.3                                           15.1